**Isomers, computed (gas phase, 298.15 K, ±0.9 kJ/mol)**

C8H15NO2:

isomer: relative enthalpy (kJ/mol)
CN(/C=C\CCO)C[C@H]1CO1: 15.2
CN(/C=C/CCO)C[C@H]1CO1: 0.0

C11H14O:

OC[C@H]1CC[C@H]1c1ccccc1: 1.2
OC[C@H]1CC[C@@H]1c1ccccc1: 0.0